Conformers, calculated (isolated molecules, atoms numbered as in the SMILES, hydrogens last, ±0.4 kJ/mol)

CS(=O)(=O)/C=C\Cl

conformer: shape; energy above the lowest (kJ/mol)
1: C1-S2-C5-C6 -68°; 0.00
2: C1-S2-C5-C6 180°; 9.38

12
CS(=O)(=O)/C=C\Cl conformer 1, 0.00 kJ/mol
C 1.2326 0.8761 0.5707
S 0.6369 -0.7711 0.3633
O 1.6708 -1.5422 -0.2580
O 0.0545 -1.1949 1.5983
C -0.6310 -0.6186 -0.8561
C -1.8034 -0.0078 -0.7046
Cl -2.3138 0.8170 0.7056
H 1.6190 1.2348 -0.3787
H 0.4291 1.5038 0.9449
H 2.0325 0.8022 1.3047
H -0.3947 -1.1094 -1.7895
H -2.5327 0.0101 -1.5003

12
CS(=O)(=O)/C=C\Cl conformer 2, 9.38 kJ/mol
C -1.5460 -0.4148 0.9642
S -0.4046 0.6857 0.1892
O 0.2051 1.4826 1.2091
O -1.0706 1.3120 -0.9114
C 0.7974 -0.4435 -0.4417
C 1.8753 -0.0705 -1.1258
Cl 2.2652 1.5489 -1.5013
H -1.9736 -1.0777 0.2174
H -2.3172 0.2262 1.3847
H -1.0411 -0.9633 1.7545
H 0.6228 -1.4920 -0.2456
H 2.5873 -0.7935 -1.4934

CS(=O)(=O)/C=C\F

1: C1-S2-C5-C6 -60°; 0.00
2: C1-S2-C5-C6 -179°; 11.29

12
CS(=O)(=O)/C=C\F conformer 1, 0.00 kJ/mol
C 0.3697 -0.7611 -1.3408
S 1.0353 -0.1926 0.1900
O 1.6837 -1.2947 0.8334
O 1.7430 1.0243 -0.0582
C -0.3849 0.1626 1.1714
C -1.3212 1.0443 0.8475
F -1.2971 1.7205 -0.2985
H -0.2279 -1.6493 -1.1590
H 1.2326 -1.0021 -1.9579
H -0.2128 0.0349 -1.7942
H -0.4443 -0.3735 2.1054
H -2.1760 1.2868 1.4609

12
CS(=O)(=O)/C=C\F conformer 2, 11.29 kJ/mol
C -0.2384 -1.7160 -0.6543
S -0.3785 -0.4573 0.5743
O -1.7679 -0.1780 0.7675
O 0.4422 -0.8262 1.6859
C 0.3643 0.9153 -0.2464
C 0.4997 2.1021 0.3295
F 0.0881 2.3385 1.5665
H -0.6890 -2.6005 -0.2103
H -0.7903 -1.4179 -1.5412
H 0.8111 -1.8956 -0.8696
H 0.7129 0.7721 -1.2571
H 0.9457 2.9635 -0.1448

CS(=O)(=O)/C=C/ON=O

conformer: shape | energy above the lowest (kJ/mol)
1: C1-S2-C5-C6 113°; C5-C6-O7-N8 -179°; C6-O7-N8-O9 180° | 0.00
2: C1-S2-C5-C6 111°; C5-C6-O7-N8 12°; C6-O7-N8-O9 -177° | 9.52
3: C1-S2-C5-C6 179°; C5-C6-O7-N8 -179°; C6-O7-N8-O9 -180° | 20.76

14
CS(=O)(=O)/C=C/ON=O conformer 1, 0.00 kJ/mol
C -0.2151 -1.9310 -1.3610
S -1.0187 -1.0477 -0.0607
O -1.9257 -0.1120 -0.6598
O -1.4889 -2.0113 0.8879
C 0.2737 -0.1474 0.6879
C 0.2668 1.1798 0.5775
O 1.2046 1.9382 1.1888
N 0.9215 3.3926 0.8885
O 1.7051 4.0574 1.4042
H 0.1849 -1.2220 -2.0794
H -0.9821 -2.5523 -1.8181
H 0.5675 -2.5533 -0.9360
H 0.9967 -0.7002 1.2685
H -0.4902 1.7094 0.0116

14
CS(=O)(=O)/C=C/ON=O conformer 2, 9.52 kJ/mol
C -1.4975 -1.0148 -1.3338
S -1.1378 0.5847 -0.6780
O -2.3158 1.0535 -0.0124
O -0.5319 1.3601 -1.7209
C 0.0675 0.2687 0.5452
C 1.3111 0.6936 0.3135
O 2.3850 0.6066 1.1388
N 2.1289 -0.3084 2.3058
O 3.0463 -0.2979 3.0028
H -0.6102 -1.4060 -1.8219
H -2.3012 -0.8699 -2.0521
H -1.8279 -1.6628 -0.5268
H -0.2783 -0.2030 1.4506
H 1.5619 1.1958 -0.6109

14
CS(=O)(=O)/C=C/ON=O conformer 3, 20.76 kJ/mol
C 1.7502 -1.7670 -0.5495
S 0.7504 -0.4036 -1.0509
O -0.1728 -0.8657 -2.0450
O 1.6132 0.6979 -1.3605
C -0.1336 -0.0386 0.4239
C -0.9960 0.9730 0.4054
O -1.7094 1.3074 1.5085
N -2.6016 2.4718 1.1722
O -3.2180 2.7737 2.0962
H 2.3269 -2.0398 -1.4301
H 2.4114 -1.4533 0.2532
H 1.1092 -2.5904 -0.2478
H 0.0492 -0.6458 1.2976
H -1.1790 1.5805 -0.4732

CS(=O)(=O)/C=C\ON=O

1: C1-S2-C5-C6 -65°; C5-C6-O7-N8 -176°; C6-O7-N8-O9 180° | 0.00
2: C1-S2-C5-C6 180°; C5-C6-O7-N8 180°; C6-O7-N8-O9 -180° | 11.30

14
CS(=O)(=O)/C=C\ON=O conformer 1, 0.00 kJ/mol
C 0.2499 -1.4378 1.2002
S -0.9422 -0.1366 1.1962
O -2.1896 -0.6706 1.6549
O -0.3544 0.9947 1.8458
C -1.1708 0.2295 -0.5070
C -0.2232 0.7284 -1.3009
O 1.0451 0.9399 -0.8759
N 1.8266 1.5891 -1.9953
O 2.9085 1.7800 -1.6580
H 1.1699 -1.0729 0.7530
H -0.1529 -2.2899 0.6608
H 0.4078 -1.6874 2.2473
H -2.1658 0.0524 -0.8832
H -0.4089 0.9811 -2.3378

14
CS(=O)(=O)/C=C\ON=O conformer 2, 11.30 kJ/mol
C -0.0228 -1.7251 -1.8074
S 0.3239 -0.1700 -1.0472
O 1.7447 -0.0468 -0.9195
O -0.4186 0.8379 -1.7421
C -0.3764 -0.3975 0.5502
C -0.3394 0.5478 1.4880
O 0.2406 1.7498 1.2731
N 0.1077 2.5760 2.5239
O 0.5942 3.6068 2.3681
H 0.4820 -2.5154 -1.2591
H -1.0977 -1.8788 -1.8431
H 0.3805 -1.6475 -2.8142
H -0.8485 -1.3448 0.7577
H -0.7703 0.4076 2.4716

CS(=O)(=O)/C=C/OO

1: C1-S2-C5-C6 -112°; C5-C6-O7-O8 -2°; C6-O7-O8-H14 128° | 0.00
2: C1-S2-C5-C6 -112°; C5-C6-O7-O8 -2°; C6-O7-O8-H14 146° | 0.06
3: C1-S2-C5-C6 -112°; C5-C6-O7-O8 -176°; C6-O7-O8-H14 -121° | 8.25

14
CS(=O)(=O)/C=C/OO conformer 1, 0.00 kJ/mol
C 2.1826 -0.1319 0.5382
S 0.5603 -0.4489 1.1587
O 0.2407 0.5875 2.0984
O 0.5143 -1.8249 1.5538
C -0.4648 -0.2597 -0.2362
C -1.3054 0.7742 -0.2462
O -2.2245 1.0793 -1.1799
O -2.1585 0.1135 -2.2536
H 2.3932 -0.8230 -0.2732
H 2.2428 0.9002 0.2071
H 2.8604 -0.3109 1.3698
H -0.4203 -1.0198 -0.9976
H -1.3328 1.5077 0.5488
H -3.0879 -0.1433 -2.2880

14
CS(=O)(=O)/C=C/OO conformer 2, 0.06 kJ/mol
C -0.6996 -2.1099 0.3246
S -0.9851 -0.4519 0.8609
O -0.3769 -0.2986 2.1516
O -2.3785 -0.1753 0.6786
C -0.0919 0.5098 -0.2832
C 0.9845 1.1559 0.1646
O 1.7878 1.9846 -0.5224
O 1.3327 2.0477 -1.8953
H -1.2804 -2.7462 0.9886
H -1.0494 -2.2153 -0.6985
H 0.3599 -2.3321 0.4068
H -0.4805 0.5888 -1.2844
H 1.3297 1.0727 1.1864
H 1.5477 2.9699 -2.0783

14
CS(=O)(=O)/C=C/OO conformer 3, 8.25 kJ/mol
C -0.7872 -0.4217 2.1703
S -1.0191 0.5991 0.7486
O -0.1885 1.7582 0.9020
O -2.4297 0.7375 0.5452
C -0.3819 -0.3571 -0.5594
C 0.7358 0.0631 -1.1523
O 1.2285 -0.5954 -2.2234
O 2.4861 0.0248 -2.5824
H -1.3112 -1.3618 2.0214
H 0.2755 -0.5787 2.3267
H -1.2240 0.1239 3.0038
H -0.9560 -1.2126 -0.8810
H 1.2857 0.9351 -0.8298
H 2.2860 0.2856 -3.4898

CS(=O)(=O)/C=C\OO

1: C1-S2-C5-C6 -88°; C5-C6-O7-O8 16°; C6-O7-O8-H14 -70°; hydrogen bond O8-H···O3 1.78 Å | 0.00
2: C1-S2-C5-C6 71°; C5-C6-O7-O8 102°; C6-O7-O8-H14 -86°; hydrogen bond O8-H···O3 1.98 Å | 13.50
3: C1-S2-C5-C6 -68°; C5-C6-O7-O8 179°; C6-O7-O8-H14 124° | 15.19

14
CS(=O)(=O)/C=C\OO conformer 1, 0.00 kJ/mol
C -1.0518 1.0797 -1.0469
S -1.0005 0.2075 0.4840
O -1.3849 -1.1624 0.2278
O -1.7386 0.9613 1.4493
C 0.6635 0.2501 1.0137
C 1.6783 -0.5838 0.7440
O 1.8166 -1.5890 -0.1272
O 0.8193 -1.5733 -1.1617
H -0.7124 2.0963 -0.8712
H -2.0939 1.0747 -1.3596
H -0.4219 0.5668 -1.7669
H 0.8264 0.9947 1.7777
H 2.5965 -0.5056 1.3132
H 0.0036 -1.8170 -0.6764

14
CS(=O)(=O)/C=C\OO conformer 2, 13.50 kJ/mol
C 1.4127 1.1943 0.1686
S 1.0379 -0.4934 -0.1663
O 0.5878 -0.5833 -1.5311
O 2.1332 -1.3027 0.2709
C -0.3290 -0.8858 0.8774
C -1.5380 -0.3877 0.6263
O -1.6783 0.6107 -0.3016
O -2.1983 -0.0413 -1.5019
H 0.5505 1.8001 -0.0920
H 2.2657 1.4360 -0.4625
H 1.6764 1.2920 1.2177
H -0.1358 -1.6187 1.6459
H -2.4403 -0.7042 1.1347
H -1.3445 -0.3161 -1.8863

14
CS(=O)(=O)/C=C\OO conformer 3, 15.19 kJ/mol
C 0.0144 0.4957 1.8636
S -1.1620 0.7185 0.5666
O -0.7928 1.9015 -0.1506
O -2.4752 0.5858 1.1222
C -0.9199 -0.6767 -0.4653
C 0.1801 -0.8882 -1.1911
O 1.2385 -0.0479 -1.1379
O 2.2592 -0.5767 -2.0166
H -0.0966 1.3599 2.5152
H 1.0109 0.4716 1.4311
H -0.2146 -0.4209 2.3988
H -1.7404 -1.3741 -0.5085
H 0.3092 -1.7405 -1.8415
H 2.3893 0.1920 -2.5861